## Computed isomers (isolated molecules, 298.15 K, machine-learned potential, ±1 kJ/mol)

### C4H10N2O2Si

isomer,enthalpy above the lowest of these (kJ/mol)
NC/C=N/OC(=O)C[SiH3],0
NC/C=N\OC(=O)C[SiH3],6

### C7H8ClF4N3O2

isomer,enthalpy above the lowest of these (kJ/mol)
C[C@@H](O[C@@](C)(F)c1nnon1)[C@@H](Cl)C(F)(F)F,0
C[C@@H](O[C@](C)(F)c1nnon1)[C@@H](Cl)C(F)(F)F,0
C[C@@H](O[C@](C)(F)c1nnon1)[C@H](Cl)C(F)(F)F,1
C[C@@H](O[C@@](C)(F)c1nnon1)[C@H](Cl)C(F)(F)F,2